Conformers of CC[C@@H](Cl)[S@@](C)=O, computed (gas phase, atoms numbered as in the SMILES, hydrogens last, ±0.4 kJ/mol):

conformer: shape | ΔE (kJ/mol)
1: C1-C2-C3-Cl4 71°; C2-C3-S5-C6 -58° | 0.0
2: C1-C2-C3-Cl4 63°; C2-C3-S5-C6 -177° | 4.0
3: C1-C2-C3-Cl4 173°; C2-C3-S5-C6 -174° | 5.0
4: C1-C2-C3-Cl4 175°; C2-C3-S5-C6 -49° | 7.8
5: C1-C2-C3-Cl4 -59°; C2-C3-S5-C6 173° | 8.6